Effects of one substituent, calculated (isolated molecules, 298.15 K, ±2 kJ/mol)

**Bond dissociation enthalpy**

substituent: molecule; product; bond dissociation enthalpy (kJ/mol)
cyano: N#CC1CC(=O)N(C2CC2)C1; N#C[C]1CC(=O)N(C2CC2)C1 + [H]; 376
methoxycarbonyl: COC(=O)C1CC(=O)N(C2CC2)C1; COC(=O)[C]1CC(=O)N(C2CC2)C1 + [H]; 378
dimethylamino: CN(C)C1CC(=O)N(C2CC2)C1; CN(C)[C]1CC(=O)N(C2CC2)C1 + [H]; 383
methoxy: COC1CC(=O)N(C2CC2)C1; CO[C]1CC(=O)N(C2CC2)C1 + [H]; 398
chloro: O=C1CC(Cl)CN1C1CC1; O=C1C[C](Cl)CN1C1CC1 + [H]; 404

ethyl: CCCC(=N)OC; CCCC(=[N])OC + [H]; 410
aminomethyl: COC(=N)CCN; COC(=[N])CCN + [H]; 411
methoxymethyl: COCCC(=N)OC; COCCC(=[N])OC + [H]; 414
vinyl: C=CCC(=N)OC; C=CCC(=[N])OC + [H]; 415
ethynyl: C#CCC(=N)OC; C#CCC(=[N])OC + [H]; 423

**Proton affinity**

substituent: molecule; product; proton affinity (kJ/mol)
dimethylphosphino: CP(C)CSC(=O)CCCO; CP(C)C[SH+]C(=O)CCCO; 817
vinyl: C=CCSC(=O)CCCO; C=CC[SH+]C(=O)CCCO; 827
silyl: O=C(CCCO)SC[SiH3]; O=C(CCCO)[SH+]C[SiH3]; 831
2-furyl: O=C(CCCO)SCc1ccco1; O=C(CCCO)[SH+]Cc1ccco1; 832
oxiranyl: O=C(CCCO)SCC1CO1; O=C(CCCO)[SH+]CC1CO1; 836